Geometry, calculated (gas phase, Å, at the energy minimum)

39
C16H17N3O3
N 0.14 -2.45 4.19
O 2.96 0.05 -4.14
C 2.23 0.13 -2.99
C -2.86 -1.70 2.27
H 1.30 -2.00 -0.53
H 0.08 -0.93 1.04
H 2.25 1.79 -5.00
C 2.12 -1.05 -2.26
H -3.41 0.14 4.25
C -1.44 0.44 2.48
H -5.03 -1.79 2.50
H -1.52 1.31 3.13
C 3.19 1.24 -4.88
N -0.92 -2.88 3.69
H 0.38 2.15 -0.99
O -0.89 2.05 0.82
H -4.19 -2.21 4.01
O 0.23 -0.98 3.86
H 1.67 2.22 -3.06
H -4.73 0.58 3.15
C 0.75 0.08 -0.62
C -0.86 -0.76 3.16
H -3.23 0.26 1.20
C -0.72 0.91 1.22
H 5.20 1.54 -4.20
H 2.61 -1.94 -2.62
H -2.91 -2.30 1.36
C 1.60 1.28 -2.52
H 3.50 0.88 -5.86
C -3.89 -0.08 3.29
C -4.15 -1.60 3.11
C 0.86 1.26 -1.34
C -2.85 -0.13 2.14
C -1.59 -1.88 3.03
H 4.00 2.42 -3.26
N 0.03 -0.04 0.59
C 4.27 2.10 -4.26
H 4.44 2.98 -4.88
C 1.38 -1.08 -1.09
SMILES: CCOc1ccc(NC(=O)[C@@H]2c3onnc3[C@H]3CC[C@H]32)cc1

12
C4H4FNOS
O -0.92 -0.27 -1.91
H -2.18 -1.19 0.96
C -0.32 -0.17 0.17
C 2.05 0.94 0.86
C -1.59 -0.81 0.15
H 2.55 0.25 0.18
H 2.71 1.19 1.68
H 1.75 1.83 0.32
S 0.61 0.15 1.60
C -1.87 -0.81 -1.17
F -2.90 -1.26 -1.83
N 0.11 0.16 -1.02
SMILES: CSc1cc(F)on1